A distorted molecule: calculated positions (Å), relaxed positions (Å), forces (kJ/mol/Å, ±0.9) and work on the way back, half of force times distance (kJ/mol); atoms in the order of the SMILES, hydrogens last

C#C[C@](O)(C#N)CC1CC1:

19
positions, relaxed positions, forces, work
C -2.995 0.058 2.006 -3.067 0.133 1.999 -3501.5 -189.2 1408.3 114.0
C -2.061 0.126 1.646 -1.934 0.213 1.600 3571.9 285.4 -1501.6 273.8
C -0.581 0.336 1.013 -0.543 0.296 1.128 -349.2 -473.7 290.6 19.5
O 0.298 -0.050 2.047 0.365 -0.123 2.130 135.3 -110.5 47.4 10.5
C -0.370 1.670 0.830 -0.259 1.707 0.754 -152.1 -297.9 2.6 -14.1
N 0.002 2.660 0.526 -0.039 2.809 0.485 225.7 713.0 -177.2 52.1
C -0.388 -0.641 -0.268 -0.329 -0.629 -0.075 448.4 -129.0 583.9 68.8
C 1.209 -0.565 -0.743 1.071 -0.574 -0.617 -439.0 -407.0 525.2 65.2
C 1.369 -1.074 -2.200 1.307 -1.014 -2.034 -439.7 345.5 229.2 43.0
C 1.316 0.459 -1.620 1.415 0.440 -1.671 977.5 -45.4 -222.3 54.5
H -4.004 0.133 2.467 -4.068 0.067 2.349 152.7 -43.0 -81.8 1.4
H 0.164 0.344 2.929 0.174 0.364 2.936 -45.6 6.8 -101.2 -0.5
H -0.688 -1.623 0.224 -0.578 -1.633 0.271 48.2 94.6 -106.7 -0.3
H -1.106 -0.278 -0.842 -1.046 -0.354 -0.850 -260.0 110.2 -346.8 -10.6
H 1.885 -0.823 0.234 1.846 -0.812 0.096 -138.1 74.6 -287.1 22.9
H 2.222 -1.601 -2.273 2.214 -1.556 -2.250 251.0 -136.6 -119.9 -5.5
H 0.346 -1.264 -2.655 0.445 -1.325 -2.608 191.6 -46.9 39.3 11.8
H 0.702 1.044 -2.061 0.627 1.101 -2.001 -457.0 339.0 -204.9 20.7
H 2.398 0.948 -1.699 2.396 0.888 -1.641 -220.0 -89.9 22.9 3.6

Sum of the work: 730.9 kJ/mol. Energy above the relaxed shape: 678.5 kJ/mol